Acidities of CC(=O)Nc1cc(OC(F)(F)F)[nH]n1 (calculated, gas phase, 298.15 K, ±0.6 kcal/mol)

ion formed: atom, deprotonation enthalpy (kcal/mol)
- CC(=O)Nc1cc(OC(F)(F)F)[n-]n1: N, 333.5
- CC(=O)[N-]c1cc(OC(F)(F)F)[nH]n1: N, 346.5
- [CH2-]C(=O)Nc1cc(OC(F)(F)F)[nH]n1: C, 366.1